# Electron affinities of radicals, calculated (gas phase, 298.15 K, machine-learned potential, ±0.02 eV)

{"radical": "CC[CH]C(=O)CC(F)(F)F", "anion": "CC[CH-]C(=O)CC(F)(F)F", "electron_affinity_ev": 2.127}
{"radical": "CC(=O)C(=O)C[CH]C#N", "anion": "CC(=O)C(=O)C[CH-]C#N", "electron_affinity_ev": 2.197}
{"radical": "[CH2]C(=O)c1cccc(C(=O)CC(F)(F)F)c1", "anion": "[CH2-]C(=O)c1cccc(C(=O)CC(F)(F)F)c1", "electron_affinity_ev": 2.551}
{"radical": "C#CC1=C[N]C=C1", "anion": "C#Cc1cc[n-]c1", "electron_affinity_ev": 2.556}
{"radical": "CP(C)C(O)=CC(=O)[CH]c1ccccc1", "anion": "CP(C)C(O)=CC(=O)[CH-]c1ccccc1", "electron_affinity_ev": 2.566}
{"radical": "[C]#Cc1cc[nH]c1", "anion": "[C-]#Cc1cc[nH]c1", "electron_affinity_ev": 2.628}
{"radical": "[CH2]C(=O)C(=O)CCC#N", "anion": "[CH2-]C(=O)C(=O)CCC#N", "electron_affinity_ev": 2.714}
{"radical": "CCCC(=O)[CH]C(F)(F)F", "anion": "CCCC(=O)[CH-]C(F)(F)F", "electron_affinity_ev": 2.776}
{"radical": "CC(=O)C(=O)[CH]CC#N", "anion": "CC(=O)C(=O)[CH-]CC#N", "electron_affinity_ev": 2.821}
{"radical": "CC(=O)c1cccc(C(=O)[CH]C(F)(F)F)c1", "anion": "CC(=O)c1cccc(C(=O)[CH-]C(F)(F)F)c1", "electron_affinity_ev": 3.173}
{"radical": "CP(C)C([O])=CC(=O)Cc1ccccc1", "anion": "CP(C)C([O-])=CC(=O)Cc1ccccc1", "electron_affinity_ev": 3.224}
{"radical": "O=C(O)NC(=S)[N]c1ccccc1", "anion": "O=C(O)NC(=S)[N-]c1ccccc1", "electron_affinity_ev": 3.473}
{"radical": "O=C(O)[N]C(=S)Nc1ccccc1", "anion": "O=C(O)[N-]C(=S)Nc1ccccc1", "electron_affinity_ev": 3.764}
{"radical": "[O]C(=O)NC(=S)Nc1ccccc1", "anion": "O=C([O-])NC(=S)Nc1ccccc1", "electron_affinity_ev": 4.135}